# Reaction energies, calculated (isolated molecules, 298.15 K, ±3 kJ/mol)

reaction: type; heat of reaction (kJ/mol)
Nc1ccc(CO)cn1 + O[N+](=O)[O-] -> Nc1ncc(CO)cc1[N+](=O)[O-] + O: nitration of the aromatic ring with nitric acid; -129
Nc1ccc(CO)cn1 + ClCl -> Nc1ccc(C(O)Cl)cn1 + Cl: chlorination of a saturated carbon; -138
N#CN1C=CNC=C1 + Cl -> N#CN1C=CNC(Cl)C1: addition of hydrogen chloride to the C=C bond; -67
N#CN1C=CNC=C1 + BrBr -> N#CN1C=CNC(Br)C1Br: addition of bromine to the C=C bond; -127
O=Cc1cc(-c2cccs2)no1 + [H][H] -> OCc1cc(-c2cccs2)no1: hydrogenation of the C=O bond; -74
O=Cc1cc(-c2cccs2)no1 + O[N+](=O)[O-] -> O=Cc1onc(-c2cccs2)c1[N+](=O)[O-] + O: nitration of the aromatic ring with nitric acid; -73
C=C(C)CC(=O)OC(C)Cc1ccccc1 + Br -> CC(CBr)CC(=O)OC(C)Cc1ccccc1: addition of hydrogen bromide to the C=C bond; -68
C=C(C)CC(=O)OC(C)Cc1ccccc1 + C -> C=CC + CCC(=O)OC(C)Cc1ccccc1: exchange of groups with methane; 25